Calculated conformers (isolated molecules, atoms numbered as in the SMILES, hydrogens last, machine-learned potential, ±0.4 kJ/mol)

CC(C)[C@H]1CCCCCC[C@H]1NC[C@H]1COCCSC1

conformer,shape,energy above the lowest (kJ/mol)
1,C1-C2-C4-C5 -57°; C10-C11-N12-C13 -56°; C11-N12-C13-C14 178°; N12-C13-C14-C15 -82°,0.00
2,C1-C2-C4-C5 68°; C10-C11-N12-C13 -41°; C11-N12-C13-C14 -91°; N12-C13-C14-C15 61°,2.81
3,C1-C2-C4-C5 84°; C10-C11-N12-C13 -64°; C11-N12-C13-C14 -158°; N12-C13-C14-C15 -48°,8.05
4,C1-C2-C4-C5 85°; C10-C11-N12-C13 -58°; C11-N12-C13-C14 -55°; N12-C13-C14-C15 -180°,8.73
5,C1-C2-C4-C5 -62°; C10-C11-N12-C13 -70°; C11-N12-C13-C14 -177°; N12-C13-C14-C15 65°,10.24

CC(C)[C@H]1CCCCCC[C@H]1NC[C@@H]1COCCSC1

conformer,shape,energy above the lowest (kJ/mol)
1,C1-C2-C4-C5 161°; C10-C11-N12-C13 -169°; C11-N12-C13-C14 42°; N12-C13-C14-C15 -176°,0.00
2,C1-C2-C4-C5 -172°; C10-C11-N12-C13 -68°; C11-N12-C13-C14 178°; N12-C13-C14-C15 -170°,0.88
3,C1-C2-C4-C5 58°; C10-C11-N12-C13 -72°; C11-N12-C13-C14 174°; N12-C13-C14-C15 72°,2.46
4,C1-C2-C4-C5 56°; C10-C11-N12-C13 -71°; C11-N12-C13-C14 -58°; N12-C13-C14-C15 -52°,2.85
5,C1-C2-C4-C5 49°; C10-C11-N12-C13 -167°; C11-N12-C13-C14 46°; N12-C13-C14-C15 -177°,7.87

CC(C)[C@H]1CCCCCC[C@@H]1NC[C@@H]1COCCSC1

conformer,shape,energy above the lowest (kJ/mol)
1,C1-C2-C4-C5 -59°; C10-C11-N12-C13 83°; C11-N12-C13-C14 -178°; N12-C13-C14-C15 -178°,0.00
2,C1-C2-C4-C5 -56°; C10-C11-N12-C13 84°; C11-N12-C13-C14 -172°; N12-C13-C14-C15 -178°,0.18
3,C1-C2-C4-C5 171°; C10-C11-N12-C13 67°; C11-N12-C13-C14 167°; N12-C13-C14-C15 -71°,1.62
4,C1-C2-C4-C5 -63°; C10-C11-N12-C13 66°; C11-N12-C13-C14 173°; N12-C13-C14-C15 -179°,4.48
5,C1-C2-C4-C5 62°; C10-C11-N12-C13 153°; C11-N12-C13-C14 -175°; N12-C13-C14-C15 -60°,14.71